Calculated proton affinities (gas phase, 298.15 K, ±0.5 kcal/mol)

**Cc1ncc(C2CC2)cn1**

ion formed            atom  proton affinity (kcal/mol)
Cc1ncc(C2CC2)c[nH+]1  N     222.5

**Cc1ncc(C=O)cn1**

ion formed          atom  proton affinity (kcal/mol)
Cc1ncc(C=[OH+])cn1  O     191.9

**Cc1ncc(CO)cn1**

ion formed          atom  proton affinity (kcal/mol)
Cc1ncc(CO)c[nH+]1   N     222.6
Cc1ncc(C[OH2+])cn1  O     183.4

**Cc1ncc(Cc2ccccc2)cn1**

ion formed                atom  proton affinity (kcal/mol)
Cc1ncc(Cc2ccccc2)c[nH+]1  N     224.2

**Cc1ncc(F)cn1**

ion formed        atom  proton affinity (kcal/mol)
Cc1ncc(F)c[nH+]1  N     211.1

**Cc1ncc(N(C)C)cn1**

ion formed            atom  proton affinity (kcal/mol)
Cc1ncc(N(C)C)c[nH+]1  N     228.4
Cc1ncc([NH+](C)C)cn1  N     215.7

**Cc1ncc(O)cn1**

ion formed         atom  proton affinity (kcal/mol)
Cc1ncc([OH2+])cn1  O     166.9

**Cc1ncc(S(C)(=O)=O)cn1**

ion formed                 atom  proton affinity (kcal/mol)
Cc1ncc(S(C)(=O)=O)c[nH+]1  N     209.9
Cc1ncc(S(C)(=O)=[OH+])cn1  O     189.9

**Cc1ncc([N+](=O)[O-])cn1**

ion formed                   atom  proton affinity (kcal/mol)
Cc1ncc([N+](=O)[O-])c[nH+]1  N     203.9

**Clc1cnc(C2CC2)nc1**

ion formed             atom  proton affinity (kcal/mol)
Clc1cnc(C2CC2)[nH+]c1  N     216.2

**Clc1cnc(Cc2ccccc2)nc1**

ion formed                 atom  proton affinity (kcal/mol)
Clc1cnc(Cc2ccccc2)[nH+]c1  N     219.0

**Clc1cncnc1**

ion formed      atom  proton affinity (kcal/mol)
Clc1cnc[nH+]c1  N     206.8